## Calculated enthalpies of isomers of C7H12O4 (isolated molecules, 298.15 K, machine-learned potential, ±0.9 kJ/mol)

isomer                        relative enthalpy (kJ/mol)
CO[C@@H]1C[C@@H](OC(C)=O)CO1  0.0
CO[C@@H]1C[C@H](OC(C)=O)CO1   2.6